Enthalpies of homolysis of C=CC1CCC(O)CC1, calculated (isolated molecules, 298.15 K, ±2 kJ/mol)

bond: radicals formed, enthalpy of homolysis (kJ/mol)
- C-C: [CH]=C + OC1CC[CH]CC1, 418
- C-O: C=CC1CC[CH]CC1 + [OH], 402
- C-H: [CH]=CC1CCC(O)CC1 + [H], 465
- C-H: C=[C]C1CCC(O)CC1 + [H], 451
- C-H: C=C[C]1CCC(O)CC1 + [H], 351
- C-H: C=CC1[CH]CC(O)CC1 + [H], 416
- C-H: C=CC1C[CH]C(O)CC1 + [H], 419
- C-H: C=CC1CC[C](O)CC1 + [H], 400
- O-H: C=CC1CCC([O])CC1 + [H], 444